# Proton affinities (computed, gas phase, 298.15 K, ±2 kJ/mol)

## CC1C2C(C=O)C12

ion formed: atom, proton affinity (kJ/mol)
CC1C2C(C=[OH+])C12: O, 813.6

## COC(=O)C1C2C(Oc3ccccc3)C12

COC(=[OH+])C1C2C(Oc3ccccc3)C12: O, 832.3
C[OH+]C(=O)C1C2C(Oc3ccccc3)C12: O, 742.6